Calculated conformers (gas phase, atoms numbered as in the SMILES, hydrogens last, ±0.004 eV):

CC/C(CC(F)F)=N/C

conformer: shape | energy above the lowest (eV)
1: C1-C2-C3-C4 176°; C2-C3-C4-C5 -93°; C3-C4-C5-F6 66° | 0.000
2: C1-C2-C3-C4 -78°; C2-C3-C4-C5 -93°; C3-C4-C5-F6 65° | 0.025
3: C1-C2-C3-C4 -66°; C2-C3-C4-C5 105°; C3-C4-C5-F6 -62° | 0.097

O=C(Nc1ccsc1)[C@H]1CC[C@H]2SC[C@]21SCc1c[nH]nn1

1: O1-C2-N3-C4 -1°; C2-N3-C4-C5 -179°; O1-C2-C9-C10 -26°; C14-C15-S16-C17 -164°; C15-S16-C17-C18 -75°; hydrogen bond N3-H···N22 2.09 Å | 0.000
2: O1-C2-N3-C4 -2°; C2-N3-C4-C5 -6°; O1-C2-C9-C10 -73°; C14-C15-S16-C17 -179°; C15-S16-C17-C18 -87° | 0.023
3: O1-C2-N3-C4 7°; C2-N3-C4-C5 168°; O1-C2-C9-C10 128°; C14-C15-S16-C17 76°; C15-S16-C17-C18 -61° | 0.032
4: O1-C2-N3-C4 -2°; C2-N3-C4-C5 179°; O1-C2-C9-C10 -31°; C14-C15-S16-C17 65°; C15-S16-C17-C18 93°; hydrogen bond N3-H···N22 1.98 Å | 0.048
5: O1-C2-N3-C4 -3°; C2-N3-C4-C5 7°; O1-C2-C9-C10 7°; C14-C15-S16-C17 -177°; C15-S16-C17-C18 67° | 0.092

O=C(Nc1ccsc1)[C@H]1CC[C@H]2SC[C@@]21SCc1c[nH]nn1

1: O1-C2-N3-C4 7°; C2-N3-C4-C5 170°; O1-C2-C9-C10 132°; C14-C15-S16-C17 -40°; C15-S16-C17-C18 -57° | 0.000
2: O1-C2-N3-C4 2°; C2-N3-C4-C5 160°; O1-C2-C9-C10 178°; C14-C15-S16-C17 -60°; C15-S16-C17-C18 -119° | 0.017
3: O1-C2-N3-C4 -6°; C2-N3-C4-C5 -172°; O1-C2-C9-C10 4°; C14-C15-S16-C17 -50°; C15-S16-C17-C18 82° | 0.078
4: O1-C2-N3-C4 -7°; C2-N3-C4-C5 32°; O1-C2-C9-C10 0°; C14-C15-S16-C17 -53°; C15-S16-C17-C18 -132° | 0.105

CCC1(Cc2cc(C)cnc2N(CCN)C(=O)CO)CC1

1: C1-C2-C3-C4 72°; C2-C3-C4-C5 -164°; C3-C4-C5-C6 -83°; N10-C11-N12-C13 89°; C11-N12-C13-C14 -62°; hydrogen bond O19-H···O17 1.96 Å | 0.000
2: C1-C2-C3-C4 -174°; C2-C3-C4-C5 -44°; C3-C4-C5-C6 106°; N10-C11-N12-C13 -80°; C11-N12-C13-C14 97°; hydrogen bond N15-H···N10 2.20 Å; hydrogen bond O19-H···O17 1.96 Å | 0.074
3: C1-C2-C3-C4 63°; C2-C3-C4-C5 168°; C3-C4-C5-C6 83°; N10-C11-N12-C13 -69°; C11-N12-C13-C14 -117°; hydrogen bond O19-H···O17 1.96 Å | 0.089
4: C1-C2-C3-C4 65°; C2-C3-C4-C5 117°; C3-C4-C5-C6 101°; N10-C11-N12-C13 100°; C11-N12-C13-C14 -88°; hydrogen bond O19-H···O17 1.99 Å | 0.112
5: C1-C2-C3-C4 65°; C2-C3-C4-C5 45°; C3-C4-C5-C6 -106°; N10-C11-N12-C13 -65°; C11-N12-C13-C14 -76°; hydrogen bond O19-H···O17 1.94 Å | 0.123

N[C@H](CO)CC=O

1: H8-N1-C2-C3 74°; N1-C2-C3-O4 55°; C2-C3-O4-H13 -38°; N1-C2-C5-C6 -64°; C2-C5-C6-O7 -1°; hydrogen bond O4-H···N1 2.19 Å | 0.000
2: H8-N1-C2-C3 171°; N1-C2-C3-O4 -57°; C2-C3-O4-H13 45°; N1-C2-C5-C6 -170°; C2-C5-C6-O7 4°; hydrogen bond O4-H···N1 2.26 Å | 0.038
3: H8-N1-C2-C3 78°; N1-C2-C3-O4 -57°; C2-C3-O4-H13 77°; N1-C2-C5-C6 -63°; C2-C5-C6-O7 -3° | 0.062
4: H8-N1-C2-C3 -175°; N1-C2-C3-O4 177°; C2-C3-O4-H13 179°; N1-C2-C5-C6 -67°; C2-C5-C6-O7 3° | 0.068
5: H8-N1-C2-C3 -64°; N1-C2-C3-O4 -61°; C2-C3-O4-H13 -178°; N1-C2-C5-C6 -166°; C2-C5-C6-O7 3° | 0.088

C=C/C=C(/C(=O)O)C(=O)c1ccncc1

1: C1-C2-C3-C4 -180°; C3-C4-C5-O6 25°; C4-C5-O7-H20 2°; C3-C4-C8-O9 139°; C4-C8-C10-C11 156°; hydrogen bond O7-H···O9 1.77 Å | 0.000
2: C1-C2-C3-C4 178°; C3-C4-C5-O6 9°; C4-C5-O7-H20 179°; C3-C4-C8-O9 56°; C4-C8-C10-C11 -164° | 0.005
3: C1-C2-C3-C4 -179°; C3-C4-C5-O6 170°; C4-C5-O7-H20 177°; C3-C4-C8-O9 -52°; C4-C8-C10-C11 -18° | 0.010
4: C1-C2-C3-C4 41°; C3-C4-C5-O6 -26°; C4-C5-O7-H20 -1°; C3-C4-C8-O9 -136°; C4-C8-C10-C11 26°; hydrogen bond O7-H···O9 1.80 Å | 0.136